Geometry, computed (gas phase, Å, at the energy minimum)

**C[C@@H]1c2nsc(N)c2C[C@H]2CC[C@H]21, C10H14N2S**

Rotational constants (GHz): 1.118, 0.629, 0.523

27
C[C@@H]1c2nsc(N)c2C[C@H]2CC[C@H]21 C10H14N2S
H 1.464 0.783 1.391
H -0.885 2.899 -1.396
H -1.713 -0.006 -1.709
C 1.152 0.811 0.343
N 3.177 -0.852 -1.422
C -0.130 -1.359 0.006
H -2.175 -1.361 0.522
C -0.610 1.858 -1.238
C -1.813 0.898 -1.109
H -2.196 1.127 1.055
C -1.474 0.662 0.383
H -1.877 -0.549 2.855
N -0.165 -2.561 -0.530
C -0.187 1.542 0.219
C -1.278 -0.797 0.790
H -0.140 -0.389 2.597
H 3.643 -0.210 -0.801
C 1.945 -1.285 -0.950
C -1.030 -0.940 2.292
H 3.798 -1.585 -1.721
H -0.888 -1.986 2.561
H 1.915 1.376 -0.200
C 1.040 -0.581 -0.198
H -0.179 2.417 0.868
S 1.271 -2.823 -1.320
H -2.791 1.336 -1.300
H 0.127 1.573 -1.988

**C[C@@H]1c2nsnc2[C@@H]1B(O)O, C5H7BN2O2S**

Rotational constants (GHz): 1.862, 0.708, 0.565

18
C[C@@H]1c2nsnc2[C@@H]1B(O)O C5H7BN2O2S
C -1.259 1.058 0.416
C -0.488 -0.849 -0.167
H 0.417 2.293 -1.646
B 0.969 -1.426 0.046
H 1.111 0.740 -2.141
H -1.120 -1.608 -0.632
C -1.128 -0.183 1.039
H -1.357 0.535 -1.716
N -1.724 2.034 1.161
N -1.470 -0.239 2.306
O 1.704 -1.749 -1.051
S -1.979 1.312 2.634
O 1.506 -1.622 1.281
H 1.342 1.331 -0.494
C -0.641 0.578 -0.896
H 0.915 -1.377 1.997
H 2.565 -2.101 -0.814
C 0.635 1.276 -1.323

**C[C@@H]1c2nsnc2[C@H]1B(O)O, C5H7BN2O2S**

Rotational constants (GHz): 1.501, 0.719, 0.570

18
C[C@@H]1c2nsnc2[C@H]1B(O)O C5H7BN2O2S
C 1.536 -1.756 -0.303
H -1.761 1.839 -2.218
C -0.108 0.576 1.285
H 1.358 -2.241 0.657
C -0.610 -0.296 0.129
H -3.540 0.642 -1.258
B -1.623 0.443 -0.824
N -0.361 1.293 2.354
O -2.945 0.135 -0.705
S 1.138 1.865 2.791
H -1.000 -1.258 0.466
N 2.084 1.194 1.601
C 1.223 0.525 0.871
C 0.919 -0.373 -0.326
O -1.115 1.366 -1.691
H 2.612 -1.700 -0.462
H 1.107 -2.380 -1.087
H 1.087 0.126 -1.279

**C/C=C(\C#N)[C@@]1(Cl)c2nsnc2[C@H]1C#CC(=O)OCC, C13H10ClN3O2S**

Rotational constants (GHz): 0.404, 0.172, 0.148

30
C/C=C(\C#N)[C@@]1(Cl)c2nsnc2[C@H]1C#CC(=O)OCC C13H10ClN3O2S
C 2.332 0.013 -0.802
C -5.446 -0.701 -0.251
H 2.948 1.692 0.252
C 1.496 -1.656 1.075
H -4.115 0.467 -1.502
H -4.358 1.139 0.110
H -5.323 -1.621 -0.817
C 3.177 -0.428 1.600
C -4.267 0.212 -0.454
N 2.119 -0.796 3.602
C 0.193 -1.132 0.723
S 3.447 0.159 3.840
H -5.563 -0.952 0.801
N 4.031 0.287 2.299
C -1.958 0.184 -0.099
H 2.847 3.034 -1.888
C -0.824 -0.582 0.380
H 1.649 1.907 -2.555
C 1.719 -0.543 -1.974
N 1.222 -1.004 -2.914
C 2.141 -1.020 2.307
C 2.478 1.337 -0.659
H -6.353 -0.204 -0.591
Cl 3.829 -2.204 -0.404
O -1.852 1.299 -0.545
O -3.098 -0.494 0.016
C 2.027 2.359 -1.642
H 1.544 -2.742 1.037
C 2.727 -0.970 0.254
H 1.231 2.960 -1.200